**Vibrations, computed (gas phase, harmonic)**

CO[C@@]1(F)[C@H](CCO)C[C@@H]2COC[C@@]21C(C)C, C13H23FO3:

Frequencies (harmonic, cm-1): 52, 57, 103, 120, 139, 144, 165, 181, 188, 203, 215, 228, 241, 271, 290, 305, 343, 349, 372, 384, 416, 429, 456, 473, 519, 531, 566, 584, 618, 645, 686, 739, 822, 846, 905, 912, 932, 937, 950, 969, 979, 989, 1002, 1019, 1032, 1063, 1072, 1087, 1097, 1110, 1118, 1123, 1148, 1157, 1183, 1191, 1203, 1211, 1215, 1227, 1254, 1255, 1264, 1275, 1292, 1303, 1330, 1334, 1344, 1360, 1365, 1378, 1394, 1397, 1405, 1409, 1414, 1429, 1431, 1483, 1486, 1493, 1500, 1500, 1503, 1511, 1515, 1519, 1521, 1528, 1535, 2989, 3031, 3034, 3036, 3037, 3040, 3042, 3046, 3057, 3079, 3081, 3098, 3100, 3101, 3108, 3109, 3112, 3118, 3121, 3139, 3140, 3156, 3801
Zero-point energy: 932 kJ/mol
Entropy at 298.15 K (vibrations below 60 cm^-1 counted as 60): 541.3 J/(mol K)
Rotational constants (GHz): 0.741, 0.388, 0.356

CO[C@@]1(F)C[C@@H]1F, C4H6F2O:

Frequencies (harmonic, cm-1): 116, 154, 189, 205, 309, 419, 456, 541, 609, 743, 833, 890, 1009, 1029, 1060, 1086, 1131, 1185, 1188, 1223, 1290, 1322, 1410, 1476, 1501, 1520, 1527, 3038, 3119, 3157, 3169, 3192, 3262
Zero-point energy: 259 kJ/mol
Entropy at 298.15 K (vibrations below 60 cm^-1 counted as 60): 345.9 J/(mol K)
Rotational constants (GHz): 4.278, 1.982, 1.967

CO[C@@]1(F)C[C@H]1F, C4H6F2O:

Frequencies (harmonic, cm-1): 118, 146, 187, 255, 300, 383, 452, 514, 629, 760, 833, 892, 994, 1022, 1059, 1100, 1125, 1182, 1188, 1211, 1258, 1350, 1407, 1479, 1505, 1517, 1527, 3049, 3128, 3159, 3170, 3201, 3265
Zero-point energy: 259 kJ/mol
Entropy at 298.15 K (vibrations below 60 cm^-1 counted as 60): 345.4 J/(mol K)
Rotational constants (GHz): 3.381, 2.692, 1.892